Electron affinities of radicals (computed, gas phase, 298.15 K, machine-learned potential, ±0.5 kcal/mol)

| radical | anion | electron affinity (kcal/mol) |
| --- | --- | --- |
| N#C[C](O)CC(F)F | N#C[C-](O)CC(F)F | 33.5 |
| CCN1CC[C](C#N)CC1=O | CCN1CC[C-](C#N)CC1=O | 39.0 |
| CSCc1cccc(-c2ccc([NH])cc2)c1 | CSCc1cccc(-c2ccc([NH-])cc2)c1 | 45.8 |
| CCN1CCC(C#N)[CH]C1=O | CCN1CCC(C#N)[CH-]C1=O | 46.5 |
| COC(=O)[CH]NC(=O)CO[N+](=O)[O-] | COC(=O)[CH-]NC(=O)CO[N+](=O)[O-] | 48.5 |
| O=C(O)NC(=O)[N]c1ccco1 | O=C(O)NC(=O)[N-]c1ccco1 | 73.4 |
| N#CC([O])CC(F)F | N#CC([O-])CC(F)F | 77.0 |
| COC(=O)C[N]C(=O)CO[N+](=O)[O-] | COC(=O)C[N-]C(=O)CO[N+](=O)[O-] | 80.6 |
| O=C(O)[N]C(=O)Nc1ccco1 | O=C(O)[N-]C(=O)Nc1ccco1 | 87.2 |
| [O]C(=O)NC(=O)Nc1ccco1 | O=C([O-])NC(=O)Nc1ccco1 | 106.2 |